Tautomeric equilibria, computed (isolated molecules, 298.15 K, ±0.4 kcal/mol)

{"tautomer_a": "C=C(C)CC(=O)C(C)=O", "tautomer_b": "C=C(C)CC(=O)C(=C)O", "delta_h_a_to_b_kcal_per_mol": 4.9, "delta_g_a_to_b_kcal_per_mol": 6.1}
{"tautomer_a": "C=C(C)CC(=O)C(C)=O", "tautomer_b": "C=C(O)C(=O)C=C(C)C", "delta_h_a_to_b_kcal_per_mol": 1.5, "delta_g_a_to_b_kcal_per_mol": 2.1}
{"tautomer_a": "C=C(C)CC(=O)C(C)=O", "tautomer_b": "C=C(C)C=C(O)C(C)=O", "delta_h_a_to_b_kcal_per_mol": -1.6, "delta_g_a_to_b_kcal_per_mol": -0.5}
{"tautomer_a": "C=C(C)CC(=O)C(C)=O", "tautomer_b": "C=C(C)C=C(O)C(=C)O", "delta_h_a_to_b_kcal_per_mol": 14.6, "delta_g_a_to_b_kcal_per_mol": 15.7}
{"tautomer_a": "N#CCCC(=O)SCC1CCC1", "tautomer_b": "N#CCC=C(O)SCC1CCC1", "delta_h_a_to_b_kcal_per_mol": 18.9, "delta_g_a_to_b_kcal_per_mol": 19.0}
{"tautomer_a": "CSc1ccc2cc(O)oc2c1", "tautomer_b": "CSc1ccc2c(c1)OC(=O)C2", "delta_h_a_to_b_kcal_per_mol": -14.5, "delta_g_a_to_b_kcal_per_mol": -14.1}